Isomers (computed, isolated molecules, 298.15 K):

**C7H13ClN2 (±0.5 kcal/mol)**

| isomer | relative enthalpy (kcal/mol) |
| --- | --- |
| C=C[C@@H](CN)N/C=C/CCl | 3.0 |
| ClN1CCN(C2CC2)CC1 | 25.1 |
| C=C(CN)[C@@H]1C[C@H](Cl)[C@H]1N | 0.0 |

**C12H12F3N3OS (±0.9 kcal/mol)**

| isomer | relative enthalpy (kcal/mol) |
| --- | --- |
| FC(F)(F)O[C@@]12CC[C@@H]1[C@H](/C=C/c1cnncn1)CS2 | 51.0 |
| C[C@@H](c1cncc(CO)c1)c1nc(N)sc1C(F)(F)F | 0.0 |

**C11H10Cl2O2 (±0.2 kcal/mol)**

| isomer | relative enthalpy (kcal/mol) |
| --- | --- |
| O=C1OC[C@@H](CCl)[C@H]1c1ccc(Cl)cc1 | 1.1 |
| O=C1OC[C@@H](CCl)[C@@H]1c1ccc(Cl)cc1 | 0.0 |

**C9H9N3O3 (±0.7 kcal/mol)**

| isomer | relative enthalpy (kcal/mol) |
| --- | --- |
| C=Cn1cnc(C(=O)CC(N)=O)c1C=O | 0.0 |
| C=Cc1ncnc(O)c1/C(=N\O)C(C)=O | 35.4 |
| N[C@@H]1NC(=O)[C@H]1c1ccc([N+](=O)[O-])cc1 | 56.7 |